# Electron affinities of radicals (computed, gas phase, 298.15 K, ±0.7 kcal/mol)

radical: anion, electron affinity (kcal/mol)
- C=C[C](OC(=O)Cc1ccc(C#N)cc1)S(C)=O: C=C[C-](OC(=O)Cc1ccc(C#N)cc1)S(C)=O, 46.3
- [CH2]S(=O)C(C=C)OC(=O)Cc1ccc(C#N)cc1: C=CC(OC(=O)Cc1ccc(C#N)cc1)S([CH2-])=O, 52.0
- C=CC(OC(=O)[CH][SiH3])OC(F)(F)F: C=CC(OC(=O)[CH-][SiH3])OC(F)(F)F, 65.7
- C=CC(OC(=O)[CH]c1ccc(C#N)cc1)S(C)=O: C=CC(OC(=O)[CH-]c1ccc(C#N)cc1)S(C)=O, 73.1